Computed bonds broken and formed (gas phase, 298.15 K, bond dissociation enthalpies in kJ/mol, from a machine-learned potential, ±2 kJ/mol):

CCC(=O)CNC(C)=O + chlorine (ClCl) → hydrogen chloride (Cl) + CC(=O)NCC(=O)C(C)Cl: ΔH -112.6 kJ/mol
  broken: H-C in CCC(=O)CNC(C)=O 380.8, Cl-Cl in chlorine (ClCl) 242.0
  formed: H-Cl in hydrogen chloride (Cl) 431.1, C-Cl in CC(=O)NCC(=O)C(C)Cl 304.3

CCC(=O)CO + hydrogen peroxide (OO) → water (O) + CCC(=O)C(O)O: ΔH -290.1 kJ/mol
  broken: H-C in CCC(=O)CO 340.3, O-O in hydrogen peroxide (OO) 209.5
  formed: H-O in water (O) 496.4, C-O in CCC(=O)C(O)O 343.5

CCC(=O)CS(C)(=O)=O + hydrogen peroxide (OO) → CS(=O)(=O)CC(=O)O + ethanol (CCO): ΔH -277.1 kJ/mol
  broken: C-C in CCC(=O)CS(C)(=O)=O 367.2, O-O in hydrogen peroxide (OO) 209.5
  formed: C-O in CS(=O)(=O)CC(=O)O 461.1, C-O in ethanol (CCO) 392.7